Calculated tautomeric equilibria (gas phase, 298.15 K, ±0.3 kcal/mol)

tautomer A,tautomer B,ΔH (A to B) (kcal/mol),ΔG (A to B) (kcal/mol),B at equilibrium (%)
C=CC(=O)CP(C)C,C=CC(O)=CP(C)C,4.8,4.7,<1
C=CC(=O)CS,C=CC(O)C=S,14.4,15.3,<1
C=CC(=O)CS,C=CC(O)=CS,3.5,4.3,<1